Bond lengths and angles (calculated, isolated molecules, atoms numbered as in the SMILES, hydrogens last)

**CC(=O)CC[C@H](O)[C@@H](N)O**

bond	length (Å)
C1-C2	1.502
C2=O3	1.218
C2-C4	1.506
C4-C5	1.524
C5-C6	1.529
C6-O7	1.421
C6-C8	1.529
C8-N9	1.445
C8-O10	1.419

angle	value (degrees)
C1-C2-O3	121.1
C1-C2-C4	116.1
O3-C2-C4	122.8
C2-C4-C5	116.3
C4-C5-C6	118.8
C5-C6-O7	113.6
C5-C6-C8	115.7
O7-C6-C8	108.5
C6-C8-N9	110.6
C6-C8-O10	109.1
N9-C8-O10	113.2

**O=C(/C=C(\O)[SiH3])Cc1ccncc1**

bond	length (Å)
O1=C2	1.235
C2-C3	1.450
C3=C4	1.362
C4-O5	1.336
C4-Si6	1.883
C2-C7	1.515
C7-C8	1.506
C8:C9	1.390
C9:C10	1.391
C10:N11	1.333
N11:C12	1.337
C12:C13	1.388
C13:C8	1.393

angle	value (degrees)
O1-C2-C3	122.0
O1-C2-C7	120.0
C3-C2-C7	117.9
C2-C3-C4	121.3
C3-C4-O5	122.4
C3-C4-Si6	123.1
O5-C4-Si6	114.5
C2-C7-C8	110.8
C7-C8-C9	122.0
C7-C8-C13	120.6
C9-C8-C13	117.4
C8-C9-C10	119.2
C9-C10-N11	123.8
C10-N11-C12	116.6

**COC(=O)/N=C/C=C\c1cccs1**

bond	length (Å)
C1-O2	1.431
O2-C3	1.333
C3=O4	1.207
C3-N5	1.410
N5=C6	1.283
C6-C7	1.447
C7=C8	1.349
C8-C9	1.454
C9:C10	1.377
C10:C11	1.417
C11:C12	1.367
C12:S13	1.707
S13:C9	1.726

angle	value (degrees)
C1-O2-C3	114.0
O2-C3-O4	124.4
O2-C3-N5	109.4
O4-C3-N5	126.1
C3-N5-C6	114.0
N5-C6-C7	120.4
C6-C7-C8	124.7
C7-C8-C9	127.0
C8-C9-C10	130.4
C8-C9-S13	119.1
C10-C9-S13	110.4
C9-C10-C11	113.0
C10-C11-C12	112.5
C11-C12-S13	111.7

**COC(=O)/N=C\C=C/c1cccs1**

bond	length (Å)
C1-O2	1.432
O2-C3	1.337
C3=O4	1.204
C3-N5	1.400
N5=C6	1.279
C6-C7	1.457
C7=C8	1.348
C8-C9	1.454
C9:C10	1.376
C10:C11	1.417
C11:C12	1.367
C12:S13	1.707
S13:C9	1.725

angle	value (degrees)
C1-O2-C3	114.0
O2-C3-O4	124.7
O2-C3-N5	110.1
O4-C3-N5	125.1
C3-N5-C6	119.1
N5-C6-C7	126.1
C6-C7-C8	124.6
C7-C8-C9	126.8
C8-C9-C10	130.1
C8-C9-S13	119.4
C10-C9-S13	110.5
C9-C10-C11	113.0
C10-C11-C12	112.4
C11-C12-S13	111.7